Calculated enthalpies of isomers (gas phase, 298.15 K, from a machine-learned potential, ±0.009 eV):

C13H27N3O2

isomer: ΔH relative to the lowest isomer listed (eV)
CC[C@H]([C@H]1CCC[C@H]2CCN[C@H]2O1)[C@](C)(N)NO: 0.000
CC[C@H]([C@H]1CCC[C@@H]2CCN[C@H]2O1)[C@](C)(N)NO: 0.154
CC[C@H]([C@H]1CCC[C@H]2CCN[C@@H]2O1)[C@](C)(N)NO: 0.200
CC[C@H]([C@H]1CCC[C@H]2CCN[C@@H]2O1)[C@@](C)(N)NO: 0.229

C4H9NO

CC/C(C)=N/O: 0.000
CC/C(C)=N\O: 0.012

C13H13N3O

CN(c1ccccc1)c1ccc(/C=N/O)cn1: 0.000
CN(c1ccccc1)c1ccc(/C=N\O)cn1: 0.066

C9H10BClO2

OB(O)/C=C/c1cccc(CCl)c1: 0.000
OB(O)/C=C\c1cccc(CCl)c1: 0.092

C6H13NS

CC(C)(C)[N@]1C[C@H]1S: 0.000
CC(C)(C)[N@]1C[C@@H]1S: 0.129

C5H8O3

CC(=O)C[C@H]1O[C@H]1O: 0.000
CC(=O)C[C@H]1O[C@@H]1O: 0.069